Distorted molecules, computed positions (Å) and forces (meV/Å, ±9). Atoms in the order of the SMILES, hydrogens last

O=C(/C=C\F)Cc1ccc(C(F)(F)F)cc1

Energy above the relaxed shape: 405 meV

atom x y z Fx Fy Fz
O1 0.129 3.589 -0.441 -301 472 -498
C2 -0.028 2.769 0.428 892 -741 780
C3 1.049 2.650 1.467 575 605 -131
C4 1.124 1.881 2.552 -771 -173 -633
F5 0.171 0.991 2.880 280 212 137
C6 -1.164 1.768 0.424 -1426 1484 1821
C7 -0.721 0.459 -0.049 -198 -1509 -1107
C8 -1.027 -0.752 0.609 -829 2439 2138
C9 -0.665 -1.948 0.123 588 -1579 -771
C10 -0.009 -2.053 -1.102 523 81 -914
C11 0.450 -3.387 -1.680 173 738 2251
F12 0.207 -3.450 -2.959 -18 -432 -975
F13 1.771 -3.558 -1.465 26 156 -506
F14 -0.119 -4.422 -1.047 -404 -57 -364
C15 0.287 -0.910 -1.835 -1286 1696 1659
C16 -0.121 0.378 -1.288 1220 -2201 -1091
H17 1.930 3.307 1.315 -832 -430 38
H18 1.945 1.898 3.229 338 -120 419
H19 -1.969 2.211 -0.187 379 -332 3
H20 -1.590 1.663 1.461 492 197 -923
H21 -1.537 -0.661 1.606 533 -283 -1123
H22 -0.858 -2.843 0.669 -213 -415 295
H23 0.748 -0.954 -2.793 302 -58 -475
H24 0.106 1.256 -1.867 -41 251 -31

CC(=O)CCCc1ccc(C)cc1

Energy above the relaxed shape: 7169 meV

atom x y z Fx Fy Fz
C1 -2.863 1.532 -0.983 -333 585 -4164
C2 -1.475 2.240 -0.873 -4101 -1514 3527
O3 -1.093 2.950 -1.721 1964 1340 -1398
C4 -0.938 2.065 0.727 -2421 943 -5032
C5 0.384 2.547 0.614 6125 -6845 4761
C6 1.473 1.662 -0.323 -9042 -3498 2823
C7 1.179 0.113 -0.051 -1916 1808 -5419
C8 0.375 -0.708 -1.107 2596 2014 4303
C9 0.167 -2.022 -0.832 1435 -778 363
C10 0.779 -2.801 0.288 933 19175 -2106
C11 0.571 -4.003 0.422 39 -16999 2478
C12 1.360 -1.908 1.228 70 1035 -3959
C13 1.722 -0.523 0.949 -706 -2618 2934
H14 -2.614 0.441 -1.023 -845 777 48
H15 -3.537 1.817 -0.209 -129 -163 977
H16 -3.538 1.943 -2.056 2410 -1508 2981
H17 -1.689 2.676 1.238 420 -415 345
H18 -0.979 1.011 0.824 -308 -848 865
H19 0.889 2.303 1.814 -1027 777 -3003
H20 0.648 3.466 0.507 608 5989 -991
H21 2.387 1.793 -0.103 6481 1675 1564
H22 1.206 1.750 -1.290 -377 1037 -3302
H23 0.107 -0.144 -1.960 -674 -19 -870
H24 -0.300 -2.567 -1.604 -741 -905 -635
H25 1.477 -4.705 0.060 -1741 1258 415
H26 -0.314 -4.466 0.047 -636 -7 -957
H27 0.505 -4.294 1.468 250 -157 387
H28 1.933 -2.240 1.976 1480 -1952 3212
H29 2.243 0.026 1.730 187 -189 -148